Calculated geometry (isolated molecules, Å, at the energy minimum):

27
C14H10N2O
C 2.900 2.168 0.498
C -0.595 -0.178 0.721
H -3.516 -0.938 -0.836
H 3.131 1.527 -1.532
H 2.146 0.947 -3.347
C 0.986 -0.136 -1.802
H 3.782 2.792 0.509
N -5.085 -3.054 1.438
H -2.090 -2.214 2.996
O 0.151 0.492 -2.792
C -1.584 -0.195 -0.264
C 1.480 0.117 -3.155
C -1.942 -1.648 2.088
C -4.119 -2.434 1.284
H 1.548 -0.711 -3.849
C -2.745 -0.933 -0.079
C 2.124 2.023 1.639
H -0.035 -0.862 2.671
C 2.525 1.472 -0.640
C 1.381 0.680 -0.622
C 0.646 0.623 0.576
C -0.792 -0.901 1.902
H 0.672 -1.148 -1.572
H -1.464 0.383 -1.168
C -2.923 -1.666 1.093
N 1.028 1.267 1.687
H 2.391 2.528 2.558
SMILES: N#Cc1ccc(-c2ncccc2[C@@H]2CO2)cc1